Calculated isomers (isolated molecules, 298.15 K)

C13H28N4O2Si (±1.3 kJ/mol):

isomer	enthalpy above the lowest of these (kJ/mol)
CC[C@H]1[C@H](C(=O)N(/C=N\O)[Si](C)(C)C)CCCN1CN	0.0
CC[C@H]1[C@@H](C(=O)N(/C=N/O)[Si](C)(C)C)CCCN1CN	2.2
CC[C@H]1[C@H](C(=O)N(/C=N/O)[Si](C)(C)C)CCCN1CN	3.4
CC[C@H]1[C@@H](C(=O)N(/C=N\O)[Si](C)(C)C)CCCN1CN	6.7

C8H13NO2 (±0.9 kJ/mol):

isomer	enthalpy above the lowest of these (kJ/mol)
C=C[C@H](N/C=C/C)C(=O)OC	0.0
C=C[C@H](N/C=C\C)C(=O)OC	6.6

C16H23N3S (±4 kJ/mol):

isomer	enthalpy above the lowest of these (kJ/mol)
c1ncc2c(n1)CCC[C@H]2C[C@H]1CNC[C@H]2CSC[C@@H]21	0.0
c1ccc(/N=N/[C@H]2CCCC[C@H]3CCCN[C@@H]3S2)cc1	162.5

C9H17BO4 (±3 kJ/mol):

isomer	enthalpy above the lowest of these (kJ/mol)
COC(=O)[C@H]1CCC[C@@H](B(O)O)CC1	0.0
COB(O)[C@H]1CCCC[C@@H](C(=O)O)C1	12.2
C[C@H](CC1CCC1)OC(=O)CB(O)O	18.7
C[C@H](CB(O)O)OC(=O)CC1CCC1	43.0
C[C@]12CC[C@@H](CO)O[C@H]1C[C@H]2B(O)O	103.5
CC(C)(C)[C@H]1O[C@H]2OC[C@H](B(O)O)[C@H]21	111.2

C6H5FN2O (±1.9 kJ/mol):

isomer	enthalpy above the lowest of these (kJ/mol)
NC(=O)c1ncccc1F	0.0
CC(=O)c1cnc(F)nc1	34.3
CC(=O)c1ncc(F)cn1	83.2

C19H26N2O2 (±1.4 kJ/mol):

isomer	enthalpy above the lowest of these (kJ/mol)
O=C(N[C@H]1CC[C@H]2CCCC[C@@H]2C1)N[C@@H]1Cc2ccccc2O1	0.0
O=C(N[C@H]1CC[C@H]2CCCC[C@H]2C1)N[C@H]1Cc2ccccc2O1	7.6
O=C(N[C@H]1CC[C@H]2CCCC[C@@H]2C1)N[C@H]1Cc2ccccc2O1	23.6
O=C(N[C@H]1CC[C@H]2CCCC[C@H]2C1)N[C@@H]1Cc2ccccc2O1	32.8

C10H9ClF3N (±1 kJ/mol):

isomer	enthalpy above the lowest of these (kJ/mol)
FC(F)(F)c1ccc(C/N=C/CCl)cc1	0.0
FC(F)(F)c1ccc(C/N=C\CCl)cc1	19.2

C11H17F3OS2 (±3 kJ/mol):

isomer	enthalpy above the lowest of these (kJ/mol)
CS[C@H]1[C@H](S)[C@H]2CCCC[C@@H]2[C@@H]1OC(F)(F)F	0.0
FC(F)(F)O[C@H]1CCCC[C@@H]2S[C@H](S)C[C@@H]2C1	24.7
CC(C)(C)[C@]1(C(F)(F)F)O[C@@H]2CCSC[C@H]2S1	29.0
CCO[C@]1(C(F)(F)F)CS[C@H]2SCCC[C@H]2C1	32.5